Computed geometry and vibrations of CN([C@@H]1C[C@@H]2CO[C@@H]3CCN[C@@H]3[C@@H]2O1)[C@@H]1CC[C@H]1C(N)=O, C15H25N3O3 (isolated molecules, Å, at the energy minimum)

46
C15H25N3O3
H -1.33 0.30 3.49
H 3.88 2.04 -0.57
H 0.17 -2.63 2.15
H -0.50 0.47 -0.55
H 2.82 1.52 -2.65
O 1.14 -0.87 0.58
O 1.99 2.65 -1.13
C -0.49 1.78 -2.17
H -2.50 -3.84 1.22
C 0.73 2.09 -3.03
C -1.48 -3.51 1.03
C -1.50 -2.27 0.11
H -2.56 -1.31 1.69
N -0.92 -0.08 1.43
H -1.27 -2.82 3.18
N -0.14 0.51 -1.50
C -1.53 0.71 2.49
H -0.65 2.59 -1.45
C 0.53 -0.08 1.60
N -2.44 -1.37 -1.92
C 1.87 1.65 -2.13
H 2.86 -0.70 -0.48
H -3.24 -1.12 -2.47
H 0.72 1.48 -3.93
H 0.45 1.96 0.90
H 1.32 1.79 2.44
C 1.99 -0.08 -0.23
C -0.92 -2.64 2.17
C 1.12 1.33 1.47
H -1.40 1.67 -2.76
H 1.55 -0.46 -2.28
H -2.60 0.74 2.34
O -3.78 -2.55 -0.52
C -2.69 -2.09 -0.80
C 1.32 0.33 -1.56
H 3.19 0.74 1.33
H -0.56 -2.15 -0.42
C 2.91 2.28 -0.12
H -1.59 -0.82 -1.99
H -1.16 1.74 2.46
C 2.40 1.09 0.67
H 0.81 3.14 -3.30
C -1.51 -1.42 1.41
H 0.80 -0.54 2.56
H 3.03 3.15 0.52
H -0.88 -4.36 0.70

Frequencies (harmonic, cm-1): 46, 59, 71, 80, 92, 121, 135, 154, 163, 199, 216, 233, 258, 268, 292, 304, 349, 363, 365, 392, 401, 435, 467, 473, 506, 530, 560, 626, 644, 644, 659, 690, 713, 752, 770, 798, 807, 813, 826, 872, 877, 884, 911, 927, 929, 932, 955, 975, 986, 997, 1016, 1030, 1033, 1040, 1057, 1061, 1083, 1097, 1100, 1110, 1117, 1143, 1150, 1159, 1168, 1173, 1182, 1200, 1207, 1228, 1228, 1231, 1241, 1261, 1262, 1271, 1279, 1286, 1297, 1306, 1310, 1326, 1328, 1336, 1351, 1364, 1372, 1378, 1386, 1394, 1398, 1403, 1419, 1425, 1441, 1467, 1483, 1489, 1498, 1506, 1507, 1510, 1511, 1516, 1530, 1662, 1748, 2957, 2966, 2983, 2994, 3014, 3027, 3044, 3059, 3062, 3064, 3065, 3070, 3077, 3083, 3096, 3099, 3120, 3126, 3133, 3138, 3141, 3152, 3395, 3443, 3667
Zero-point energy: 1068 kJ/mol
Entropy at 298.15 K (vibrations below 60 cm^-1 counted as 60): 571.6 J/(mol K)
Rotational constants (GHz): 0.526, 0.251, 0.204